Distorted molecules, calculated positions (Å) and forces (eV/Å, ±0.009). Atoms in the order of the SMILES, hydrogens last

C=CC[C@H]1C=C[C@H]([C@@H]2CO2)C=C1

Energy above the relaxed shape: 0.262 eV

{"atoms": ["C", "C", "C", "C", "C", "C", "C", "C", "C", "O", "C", "C", "H", "H", "H", "H", "H", "H", "H", "H", "H", "H", "H", "H", "H", "H"],
 "positions": [[2.35, 1.62, 3.064], [1.065, 1.802, 2.765], [0.535, 2.004, 1.381], [-0.43, 0.884, 0.938], [-1.09, 1.249, -0.356], [-1.022, 0.516, -1.467], [-0.308, -0.8, -1.551], [-1.264, -1.888, -1.977], [-0.872, -3.061, -2.836], [-1.619, -1.908, -3.36], [0.347, -1.173, -0.254], [0.278, -0.435, 0.854], [3.108, 1.615, 2.291], [2.678, 1.474, 4.083], [0.331, 1.795, 3.565], [1.359, 2.063, 0.667], [-0.006, 2.953, 1.334], [-1.204, 0.813, 1.714], [-1.64, 2.184, -0.371], [-1.519, 0.851, -2.369], [0.453, -0.742, -2.339], [-2.1, -2.06, -1.305], [-1.339, -3.94, -2.795], [0.195, -3.004, -3.185], [0.894, -2.109, -0.238], [0.781, -0.775, 1.751]],
 "forces": [[-0.015, -0.005, 0.006], [0.04, -0.008, -0.008], [-0.009, -0.008, 0.007], [0.022, -0.018, 0.013], [-0.014, -0.002, -0.009], [-0.064, -0.03, -0.052], [0.171, -0.208, 0.037], [-0.131, -1.042, -0.705], [3.08, 5.613, -0.135], [0.049, -0.776, 0.411], [0.003, 0.027, -0.012], [-0.002, 0.013, 0.006], [-0.001, 0.004, 0.004], [-0.008, 0.006, -0.013], [-0.012, 0.002, 0.011], [0.006, 0.001, -0.003], [-0.001, 0.009, -0.004], [-0.008, 0.002, 0.004], [0.014, -0.002, -0.005], [0.006, 0.002, 0.012], [0.011, -0.001, -0.014], [-0.065, 0.132, 0.007], [-1.885, -3.198, 0.104], [-1.19, -0.507, 0.335], [0.005, -0.007, -0.002], [-0.001, 0.003, 0.003]]}

CC(C)C(=O)N=[N+]=[N-]

Energy above the relaxed shape: 1.579 eV

{"atoms": ["C", "C", "C", "C", "O", "N", "N", "N", "H", "H", "H", "H", "H", "H", "H"],
 "positions": [[0.556, 0.9, -1.534], [-0.014, -0.191, -0.538], [-1.526, -0.256, -0.464], [0.616, 0.078, 0.833], [1.03, 1.101, 1.174], [0.412, -1.143, 1.656], [0.726, -1.054, 2.838], [1.048, -0.765, 3.975], [0.243, 1.845, -1.271], [0.314, 0.672, -2.479], [1.72, 0.765, -1.593], [0.463, -1.224, -0.854], [-1.888, 0.751, -0.235], [-1.797, -0.986, 0.113], [-1.835, -0.478, -1.481]],
 "forces": [[3.17, -3.061, 2.971], [2.925, -0.9, -1.027], [2.236, 4.173, -4.017], [-2.716, -3.176, -1.778], [1.701, 2.685, 1.841], [0.146, -0.209, -0.255], [2.068, 2.918, 6.343], [-1.831, -2.085, -6.247], [-0.331, 2.116, 0.588], [-1.532, -0.766, -3.428], [-2.038, 0.745, 0.649], [-1.224, 1.784, 0.492], [-0.272, -0.436, 0.363], [-1.947, -3.766, 3.608], [-0.355, -0.027, -0.102]]}